Acidities (calculated, isolated molecules, 298.15 K, ±1.9 kJ/mol)

**CC(=O)OCNCC#N**

{"ion_formed": "[CH2-]C(=O)OCNCC#N", "atom": "C", "deprotonation_enthalpy_kj_per_mol": 1507}
{"ion_formed": "CC(=O)OCN[CH-]C#N", "atom": "C", "deprotonation_enthalpy_kj_per_mol": 1530}

**CC(=O)OCNCC=O**

{"ion_formed": "CC(=O)OCN[CH-]C=O", "atom": "C", "deprotonation_enthalpy_kj_per_mol": 1490}
{"ion_formed": "[CH2-]C(=O)OCNCC=O", "atom": "C", "deprotonation_enthalpy_kj_per_mol": 1519}

**CC(=O)OCNCCl**

{"ion_formed": "[CH2-]C(=O)OCNCCl", "atom": "C", "deprotonation_enthalpy_kj_per_mol": 1550}

**CC(=O)OCNCN**

{"ion_formed": "[CH2-]C(=O)OCNCN", "atom": "C", "deprotonation_enthalpy_kj_per_mol": 1545}
{"ion_formed": "CC(=O)OCNC[NH-]", "atom": "N", "deprotonation_enthalpy_kj_per_mol": 1619}

**CC(C)(C)CNCN**

{"ion_formed": "CC(C)(C)C[N-]CN", "atom": "N", "deprotonation_enthalpy_kj_per_mol": 1601}
{"ion_formed": "CC(C)(C)CNC[NH-]", "atom": "N", "deprotonation_enthalpy_kj_per_mol": 1630}